**Bond strengths of NCc1c[nH]c(S)n1 (computed, gas phase, 298.15 K, machine-learned potential, ±0.02 eV)**

| bond | radicals formed | bond dissociation enthalpy (eV) |
| --- | --- | --- |
| C-N | amino radical, [NH2] + [CH2]c1c[nH]c(S)n1 | 3.231 |
| S-H | NCc1c[nH]c([S])n1 + hydrogen atom, [H] | 3.251 |
| C-H | N[CH]c1c[nH]c(S)n1 + hydrogen atom, [H] | 3.542 |
| N-H | NCC1=C[N]C(S)=N1 + hydrogen atom, [H] | 3.719 |
| C-S | NCc1c[nH][c]n1 + sulfanyl radical, [SH] | 3.963 |
| N-H | [NH]Cc1c[nH]c(S)n1 + hydrogen atom, [H] | 4.350 |
| C-C | [CH2]N + Sc1n[c]c[nH]1 | 4.445 |
| C-H | NCc1[c][nH]c(S)n1 + hydrogen atom, [H] | 5.207 |